# Enthalpies of isomers of C15H21N (calculated, gas phase, 298.15 K, ±0.7 kcal/mol)

isomer                               enthalpy above the lowest of these (kcal/mol)
c1ccc2c(c1)CCC[C@@H]1CCNC[C@H]1C2    0.0
C=C[C@@H](CC)C[C@H](C=C)c1ccc(N)cc1  24.5